# Electron affinities of radicals, computed (isolated molecules, 298.15 K, ±2 kJ/mol)

radical: anion | electron affinity (kJ/mol)
- [C]#CC(C)CCC(=O)O: [C-]#CC(C)CCC(=O)O | 298.4
- C#CC(C)C[CH]C(=O)O: C#CC(C)C[CH-]C(=O)O | 185.0
- C#CC(C)CCC([O])=O: C#CC(C)CCC(=O)[O-] | 337.8
- O=C1C=C(OC(F)(F)F)[N]C(=O)N1: O=c1cc(OC(F)(F)F)[n-]c(=O)[nH]1 | 379.3
- O=C1C=C(OC(F)(F)F)NC(=O)[N]1: O=c1cc(OC(F)(F)F)[nH]c(=O)[n-]1 | 408.3